## Computed conformers (isolated molecules, atoms numbered as in the SMILES, hydrogens last, ±0.1 kcal/mol)

### CN(C)[C@H]1C[C@@H]2CNCOC[C@H]2[C@H](B(O)O)C1

conformer	shape	relative energy (kcal/mol)
1	C1-N2-C4-C5 -179°; C12-C13-B14-O15 169°; C13-B14-O15-H37 178°; C13-B14-O16-H38 -179°; N2 on C4 axial; C7 on C6 equatorial; C11 on C12 equatorial; B14 on C13 equatorial	0.00
2	C1-N2-C4-C5 61°; C12-C13-B14-O15 114°; C13-B14-O15-H37 -180°; C13-B14-O16-H38 179°	0.22
3	C1-N2-C4-C5 174°; C12-C13-B14-O15 -51°; C13-B14-O15-H37 -178°; C13-B14-O16-H38 177°	0.59

### CSC/C=C\C(N)=O

conformer	shape	relative energy (kcal/mol)
1	C1-S2-C3-C4 69°; S2-C3-C4-C5 -109°; C4-C5-C6-N7 -170°; C5-C6-N7-H16 10°	0.00
2	C1-S2-C3-C4 -180°; S2-C3-C4-C5 93°; C4-C5-C6-N7 -36°; C5-C6-N7-H16 -16°	1.57
3	C1-S2-C3-C4 -55°; S2-C3-C4-C5 -89°; C4-C5-C6-N7 37°; C5-C6-N7-H16 172°	1.92
4	C1-S2-C3-C4 68°; S2-C3-C4-C5 -107°; C4-C5-C6-N7 -54°; C5-C6-N7-H16 -18°	2.49
5	C1-S2-C3-C4 -175°; S2-C3-C4-C5 -122°; C4-C5-C6-N7 170°; C5-C6-N7-H16 -173°	2.62

17
CSC/C=C\C(N)=O conformer 1, 0.00 kcal/mol
C 2.128 0.883 -0.599
S 1.059 1.726 -1.777
C -0.443 0.723 -1.592
C -1.044 0.948 -0.248
C -1.072 0.098 0.787
C -0.528 -1.285 0.786
N -0.866 -2.007 1.892
O 0.180 -1.756 -0.089
H 3.080 1.409 -0.617
H 1.712 0.930 0.405
H 2.272 -0.155 -0.886
H -1.115 1.091 -2.367
H -0.209 -0.320 -1.771
H -1.471 1.932 -0.093
H -1.537 0.429 1.708
H -1.547 -1.674 2.546
H -0.598 -2.973 1.917

17
CSC/C=C\C(N)=O conformer 2, 1.57 kcal/mol
C 0.900 2.547 -1.021
S 0.311 0.911 -1.487
C -0.832 0.627 -0.103
C -1.468 -0.716 -0.270
C -1.037 -1.872 0.246
C 0.141 -2.091 1.135
N 1.241 -1.322 0.909
O 0.093 -2.923 2.023
H 1.390 2.518 -0.049
H 1.619 2.858 -1.775
H 0.077 3.258 -1.001
H -0.271 0.692 0.828
H -1.590 1.409 -0.121
H -2.367 -0.741 -0.874
H -1.618 -2.770 0.091
H 1.346 -0.816 0.043
H 2.066 -1.569 1.426

17
CSC/C=C\C(N)=O conformer 3, 1.92 kcal/mol
C 0.483 -2.137 -1.528
S -0.940 -1.061 -1.288
C -0.104 0.548 -1.143
C 0.951 0.590 -0.082
C 0.796 0.907 1.209
C -0.460 1.315 1.900
N -1.605 0.695 1.504
O -0.438 2.170 2.767
H 0.091 -3.139 -1.687
H 1.046 -1.834 -2.408
H 1.126 -2.143 -0.652
H 0.330 0.794 -2.111
H -0.907 1.252 -0.936
H 1.957 0.359 -0.413
H 1.666 0.958 1.849
H -2.426 0.882 2.054
H -1.565 -0.156 0.966

17
CSC/C=C\C(N)=O conformer 4, 2.49 kcal/mol
C -2.292 0.049 -0.098
S -1.854 0.843 1.457
C -0.074 0.486 1.462
C 0.610 1.248 0.376
C 1.097 0.753 -0.767
C 1.082 -0.679 -1.187
N 1.634 -1.573 -0.315
O 0.592 -1.020 -2.246
H -3.357 0.213 -0.244
H -2.099 -1.021 -0.052
H -1.745 0.485 -0.931
H 0.069 -0.588 1.375
H 0.276 0.808 2.443
H 0.609 2.324 0.501
H 1.452 1.428 -1.534
H 2.246 -1.245 0.408
H 1.753 -2.513 -0.649

### COC(=O)CC(=C=O)CC(C)=O

conformer	shape	relative energy (kcal/mol)
1	C1-O2-C3-O4 -2°; O2-C3-C5-C6 -160°; C3-C5-C6-C7 -97°; C5-C6-C9-C10 -58°; C6-C9-C10-C11 -86°	0.00
2	C1-O2-C3-O4 -1°; O2-C3-C5-C6 172°; C3-C5-C6-C7 -119°; C5-C6-C9-C10 60°; C6-C9-C10-C11 -176°	0.23
3	C1-O2-C3-O4 -5°; O2-C3-C5-C6 -77°; C3-C5-C6-C7 -107°; C5-C6-C9-C10 -81°; C6-C9-C10-C11 157°	1.11
4	C1-O2-C3-O4 0°; O2-C3-C5-C6 66°; C3-C5-C6-C7 110°; C5-C6-C9-C10 -58°; C6-C9-C10-C11 168°	1.40

### COc1ccc([C@H](Br)CN)cc1

conformer	shape	relative energy (kcal/mol)
1	C1-O2-C3-C4 -179°; C5-C6-C7-Br8 66°; C6-C7-C9-N10 -61°; C7-C9-N10-H21 57°	0.00
2	C1-O2-C3-C4 0°; C5-C6-C7-Br8 -118°; C6-C7-C9-N10 -176°; C7-C9-N10-H21 59°	0.12
3	C1-O2-C3-C4 0°; C5-C6-C7-Br8 -120°; C6-C7-C9-N10 -62°; C7-C9-N10-H21 -172°	0.30
4	C1-O2-C3-C4 -179°; C5-C6-C7-Br8 -144°; C6-C7-C9-N10 60°; C7-C9-N10-H21 60°	0.60
5	C1-O2-C3-C4 179°; C5-C6-C7-Br8 -95°; C6-C7-C9-N10 68°; C7-C9-N10-H21 -177°	1.73

### OC[C@H](Cc1cccs1)C(F)(F)F

conformer	shape	relative energy (kcal/mol)
1	H14-O1-C2-C3 69°; O1-C2-C3-C4 49°; C2-C3-C4-C5 62°; C3-C4-C5-C6 80°; C2-C3-C10-F11 -58°	0.00
2	H14-O1-C2-C3 70°; O1-C2-C3-C4 -86°; C2-C3-C4-C5 56°; C3-C4-C5-C6 78°; C2-C3-C10-F11 179°	0.82
3	H14-O1-C2-C3 170°; O1-C2-C3-C4 -59°; C2-C3-C4-C5 -58°; C3-C4-C5-C6 -91°; C2-C3-C10-F11 52°	1.10
4	H14-O1-C2-C3 180°; O1-C2-C3-C4 -66°; C2-C3-C4-C5 164°; C3-C4-C5-C6 116°; C2-C3-C10-F11 -57°	1.92
5	H14-O1-C2-C3 -76°; O1-C2-C3-C4 -64°; C2-C3-C4-C5 159°; C3-C4-C5-C6 113°; C2-C3-C10-F11 -60°	2.04

### N#CCC(=O)NCC(F)F

conformer	shape	relative energy (kcal/mol)
1	C2-C3-C4-O5 179°; C3-C4-N6-C7 180°; C4-N6-C7-C8 -81°; N6-C7-C8-F9 180°	0.00
2	C2-C3-C4-O5 -176°; C3-C4-N6-C7 176°; C4-N6-C7-C8 -109°; N6-C7-C8-F9 58°	0.90

16
N#CCC(=O)NCC(F)F conformer 1, 0.00 kcal/mol
N -2.774 -1.478 1.574
C -2.590 -0.725 0.717
C -2.264 0.225 -0.340
C -0.790 0.621 -0.410
O -0.418 1.398 -1.267
N 0.032 0.082 0.516
C 1.440 0.402 0.510
C 2.192 -0.417 -0.511
F 3.501 -0.069 -0.472
F 2.111 -1.735 -0.187
H -2.537 -0.189 -1.308
H -2.838 1.140 -0.204
H -0.315 -0.618 1.148
H 1.862 0.200 1.492
H 1.567 1.455 0.268
H 1.823 -0.291 -1.527

16
N#CCC(=O)NCC(F)F conformer 2, 0.90 kcal/mol
N -3.052 -1.489 -0.245
C -1.963 -1.863 -0.144
C -0.560 -2.245 -0.028
C 0.437 -1.104 -0.226
O 1.625 -1.351 -0.212
N -0.085 0.129 -0.419
C 0.767 1.284 -0.525
C 0.661 2.162 0.697
F 0.976 1.463 1.812
F -0.625 2.585 0.842
H -0.323 -3.013 -0.761
H -0.374 -2.666 0.959
H -1.082 0.260 -0.369
H 0.504 1.878 -1.400
H 1.791 0.931 -0.626
H 1.304 3.040 0.645